Electron affinities of radicals, computed (isolated molecules, 298.15 K, ±0.5 kcal/mol):

radical: anion, electron affinity (kcal/mol)
- N#CC(N)(C[NH])Oc1ccccc1: N#CC(N)(C[NH-])Oc1ccccc1, 41.8
- N#CC([NH])(Cc1ccc(C(F)(F)F)cc1)C1CC1: N#CC([NH-])(Cc1ccc(C(F)(F)F)cc1)C1CC1, 50.9
- N#CC([NH])(CO)C[N+](=O)[O-]: N#CC([NH-])(CO)C[N+](=O)[O-], 65.2
- N#CC(N)(C[O])C[N+](=O)[O-]: N#CC(N)(C[O-])C[N+](=O)[O-], 73.4